**Reaction enthalpies from bond strengths, calculated (gas phase, 298.15 K, bond dissociation enthalpies in kcal/mol, machine-learned potential, ±0.5 kcal/mol)**

CCCS(=O)(=O)NCC(=O)O + hydrogen chloride (Cl) -> O=C(O)CNS(=O)(=O)CCl + ethane (CC)
Broken: C-C in CCCS(=O)(=O)NCC(=O)O 92.1, Cl-H in hydrogen chloride (Cl) 103.0
Formed: C-Cl in O=C(O)CNS(=O)(=O)CCl 81.9, C-H in ethane (CC) 101.0
ΔH = 195.1 - 182.9 = 12.2 kcal/mol

CCCS(=O)(=O)NCC(C)=O + methane (C) -> ethane (CC) + CCCS(=O)(=O)NCC=O
Broken: C-C in CCCS(=O)(=O)NCC(C)=O 86.4, C-H in methane (C) 104.7
Formed: C-C in ethane (CC) 90.0, C-H in CCCS(=O)(=O)NCC=O 90.1
ΔH = 191.1 - 180.1 = 11.0 kcal/mol